**Bond strengths (computed, isolated molecules, 298.15 K, some bonds left out, machine-learned potential, ±0.6 kcal/mol)**

**C#CCN(C)[N+](=O)[O-]**

bond,radicals formed,bond dissociation enthalpy (kcal/mol)
C-C,[C]#C + [CH2]N(C)[N+](=O)[O-],115.2
C-N,C#C[CH2] + C[N][N+](=O)[O-],71.6
C-N,C#CC[N][N+](=O)[O-] + [CH3],86.7
C-H,[C]#CCN(C)[N+](=O)[O-] + [H],133.5
C-H,C#C[CH]N(C)[N+](=O)[O-] + [H],83.0
C-H,C#CCN([CH2])[N+](=O)[O-] + [H],95.3
N-N,C#CC[N]C + O=[N+][O-],47.6

**CC(c1cc(C(C)(C)C)ncn1)c1ccnnn1**

bond,radicals formed,bond dissociation enthalpy (kcal/mol)
C-C,[CH3] + CC(C)(C)c1cc([CH]c2ccnnn2)ncn1,73.4
C-C,C[CH]c1ccnnn1 + CC(C)(C)c1c[c]ncn1,87.6
C-C,CC(c1c[c]ncn1)c1ccnnn1 + C[C](C)C,97.4
C-C,C[C](C)c1cc(C(C)c2ccnnn2)ncn1 + [CH3],75.9
C-C,C[CH]c1cc(C(C)(C)C)ncn1 + [c]1ccnnn1,88.7
C-H,[CH2]C(c1cc(C(C)(C)C)ncn1)c1ccnnn1 + [H],102.4
C-H,C[C](c1cc(C(C)(C)C)ncn1)c1ccnnn1 + [H],84.3
C-H,CC(c1[c]c(C(C)(C)C)ncn1)c1ccnnn1 + [H],113.3
C-H,[CH2]C(C)(C)c1cc(C(C)c2ccnnn2)ncn1 + [H],102.5
C-H,CC(c1cc(C(C)(C)C)n[c]n1)c1ccnnn1 + [H],108.1
C-H,CC(c1[c]cnnn1)c1cc(C(C)(C)C)ncn1 + [H],112.0
C-H,CC(c1cc(C(C)(C)C)ncn1)c1c[c]nnn1 + [H],107.8

**CC(C)CC#CC(F)F**

bond,radicals formed,bond dissociation enthalpy (kcal/mol)
C-C,[CH3] + C[CH]CC#CC(F)F,90.2
C-C,C[CH]C + [CH2]C#CC(F)F,78.5
C-C,[CH2]C(C)C + [C]#CC(F)F,128.0
C-C,[C]#CCC(C)C + F[CH]F,123.3
C-F,CC(C)CC#C[CH]F + [F],107.0
C-H,[CH2]C(C)CC#CC(F)F + [H],102.1
C-H,C[C](C)CC#CC(F)F + [H],97.9
C-H,CC(C)[CH]C#CC(F)F + [H],90.1
C-H,CC(C)CC#C[C](F)F + [H],94.7

**CC(=O)NC=CCc1ccccc1**

bond,radicals formed,bond dissociation enthalpy (kcal/mol)
C-C,[CH3] + O=[C]NC=CCc1ccccc1,89.6
C-N,C[C]=O + [NH]C=CCc1ccccc1,81.6
C-N,CC([NH])=O + [CH]=CCc1ccccc1,111.1
C-C,[CH]=CNC(C)=O + [CH2]c1ccccc1,90.6
C-C,[CH2]C=CNC(C)=O + [c]1ccccc1,86.4
C-H,[CH2]C(=O)NC=CCc1ccccc1 + [H],97.9
N-H,CC(=O)[N]C=CCc1ccccc1 + [H],93.6
C-H,CC(=O)N[C]=CCc1ccccc1 + [H],109.5
C-H,CC(=O)NC=[C]Cc1ccccc1 + [H],109.9
C-H,CC(=O)NC=C[CH]c1ccccc1 + [H],77.3
C-H,CC(=O)NC=CCc1[c]cccc1 + [H],112.6
C-H,CC(=O)NC=CCc1c[c]ccc1 + [H],112.6
C-H,CC(=O)NC=CCc1cc[c]cc1 + [H],113.1

**c1nnnn1CNCC1CCCC2CNCNCCC21**

bond,radicals formed,bond dissociation enthalpy (kcal/mol)
C-N,C1=NN=N[N]1 + [CH2]NCC1CCCC2CNCNCCC12,96.6
C-N,[CH2]n1cnnn1 + [NH]CC1CCCC2CNCNCCC12,85.0
C-N,[NH]Cn1cnnn1 + [CH2]C1CCCC2CNCNCCC12,88.5
C-C,[CH2]NCn1cnnn1 + [CH]1CCCC2CNCNCCC12,84.4
C-H,[c]1nnnn1CNCC1CCCC2CNCNCCC21 + [H],120.8
C-H,[CH](NCC1CCCC2CNCNCCC12)n1cnnn1 + [H],91.1
N-H,c1nnnn1C[N]CC1CCCC2CNCNCCC12 + [H],100.2
C-H,[CH](NCn1cnnn1)C1CCCC2CNCNCCC12 + [H],91.9
C-H,c1nnnn1CNC[C]1CCCC2CNCNCCC12 + [H],98.7
C-H,[CH]1CCC2CNCNCCC2C1CNCn1cnnn1 + [H],99.0
C-H,[CH]1CC2CNCNCCC2C(CNCn2cnnn2)C1 + [H],99.0
C-H,[CH]1CCC(CNCn2cnnn2)C2CCNCNCC12 + [H],99.1
C-H,c1nnnn1CNCC1CCC[C]2CNCNCCC21 + [H],96.5
C-H,[CH]1NCNCCC2C1CCCC2CNCn1cnnn1 + [H],95.8
N-H,c1nnnn1CNCC1CCCC2C[N]CNCCC21 + [H],97.5
C-H,[CH]1NCCC2C(CCCC2CNCn2cnnn2)CN1 + [H],94.9
N-H,c1nnnn1CNCC1CCCC2CNC[N]CCC21 + [H],95.5
C-H,[CH]1CC2C(CCCC2CNCn2cnnn2)CNCN1 + [H],91.1
C-H,[CH]1CNCNCC2CCCC(CNCn3cnnn3)C12 + [H],93.4
C-H,c1nnnn1CNCC1CCCC2CNCNCC[C]21 + [H],91.7

**O=C(Nc1nnon1)C1(C(F)Oc2cnnc(Cl)c2)CCOCO1**

bond,radicals formed,bond dissociation enthalpy (kcal/mol)
C-N,[NH]C(=O)C1(C(F)Oc2cnnc(Cl)c2)CCOCO1 + [c]1nnon1,120.0
C-C,O=[C]Nc1nnon1 + FC(Oc1cnnc(Cl)c1)[C]1CCOCO1,81.8
C-F,O=C(Nc1nnon1)C1([CH]Oc2cnnc(Cl)c2)CCOCO1 + [F],115.0
C-O,O=C(Nc1nnon1)C1([CH]F)CCOCO1 + [O]c1cnnc(Cl)c1,79.1
C-O,[O]C(F)C1(C(=O)Nc2nnon2)CCOCO1 + Clc1c[c]cnn1,94.0
C-Cl,O=C(Nc1nnon1)C1(C(F)Oc2c[c]nnc2)CCOCO1 + [Cl],93.0
C-H,O=C(Nc1nnon1)C1([C](F)Oc2cnnc(Cl)c2)CCOCO1 + [H],100.6
C-H,O=C(Nc1nnon1)C1(C(F)Oc2[c]nnc(Cl)c2)CCOCO1 + [H],108.4
C-H,O=C(Nc1nnon1)C1(C(F)Oc2[c]c(Cl)nnc2)CCOCO1 + [H],114.9